Computed conformers (isolated molecules, atoms numbered as in the SMILES, hydrogens last, from a machine-learned potential, ±0.1 kcal/mol)

NC[C@@H]1CO[C@H](C(N)=O)C1

conformer,shape,ΔE (kcal/mol)
1,H11-N1-C2-C3 -67°; N1-C2-C3-C4 -60°; O5-C6-C7-N8 -3°; C6-C7-N8-H19 175°,0.00
2,H11-N1-C2-C3 -68°; N1-C2-C3-C4 -60°; O5-C6-C7-N8 -9°; C6-C7-N8-H19 176°,0.00
3,H11-N1-C2-C3 -68°; N1-C2-C3-C4 -179°; O5-C6-C7-N8 -4°; C6-C7-N8-H19 10°,0.38
4,H11-N1-C2-C3 78°; N1-C2-C3-C4 62°; O5-C6-C7-N8 -7°; C6-C7-N8-H19 7°,0.68
5,H11-N1-C2-C3 -176°; N1-C2-C3-C4 179°; O5-C6-C7-N8 -9°; C6-C7-N8-H19 12°,0.71

NC[C@@H]1CO[C@@H](C2CC2)C1

conformer,shape,ΔE (kcal/mol)
1,H11-N1-C2-C3 171°; N1-C2-C3-C4 -68°; O5-C6-C7-C8 -34°,0.00
2,H11-N1-C2-C3 -58°; N1-C2-C3-C4 65°; O5-C6-C7-C8 -82°,0.20
3,H11-N1-C2-C3 74°; N1-C2-C3-C4 -67°; O5-C6-C7-C8 -34°,0.40
4,H11-N1-C2-C3 -66°; N1-C2-C3-C4 -179°; O5-C6-C7-C8 -36°,0.53
5,H11-N1-C2-C3 56°; N1-C2-C3-C4 178°; O5-C6-C7-C8 39°,0.61

NC[C@@H]1CO[C@@H](C=O)C1

conformer,shape,ΔE (kcal/mol)
1,H10-N1-C2-C3 -67°; N1-C2-C3-C4 -61°; O5-C6-C7-O8 154°,0.00
2,H10-N1-C2-C3 -61°; N1-C2-C3-C4 66°; O5-C6-C7-O8 150°,0.04
3,H10-N1-C2-C3 60°; N1-C2-C3-C4 180°; O5-C6-C7-O8 152°,0.52
4,H10-N1-C2-C3 64°; N1-C2-C3-C4 178°; O5-C6-C7-O8 154°,0.56
5,H10-N1-C2-C3 76°; N1-C2-C3-C4 -67°; O5-C6-C7-O8 -146°,0.70